## Vibrations (computed, isolated molecules, harmonic)

### CO[C@]1(C)CC[C@@H](CBr)[C@]1(C)O, C9H17BrO2

Harmonic vibrations (cm^-1): 61, 74, 83, 134, 150, 190, 196, 213, 242, 244, 279, 317, 349, 380, 386, 405, 427, 493, 518, 566, 580, 627, 680, 726, 771, 836, 867, 878, 923, 962, 1007, 1013, 1038, 1079, 1092, 1123, 1140, 1161, 1173, 1186, 1201, 1211, 1235, 1249, 1257, 1270, 1289, 1310, 1333, 1355, 1385, 1399, 1412, 1442, 1476, 1484, 1486, 1492, 1497, 1502, 1509, 1514, 1521, 1530, 3018, 3046, 3048, 3051, 3065, 3073, 3082, 3096, 3103, 3122, 3123, 3129, 3135, 3136, 3144, 3166, 3772
Zero-point energy: 6.896 eV
Entropy at 298.15 K (vibrations below 60 cm^-1 counted as 60): 483.4 J/(mol K)
Rotational constants (GHz): 1.309, 0.340, 0.319

### CO[C@]1(C)CC[C@@H](CBr)[C@@]1(C)O, C9H17BrO2

Harmonic vibrations (cm^-1): 33, 45, 100, 129, 154, 191, 205, 230, 262, 276, 284, 313, 350, 363, 379, 388, 407, 431, 495, 575, 592, 621, 675, 714, 769, 854, 872, 908, 926, 952, 977, 1001, 1041, 1066, 1103, 1109, 1129, 1138, 1164, 1184, 1193, 1210, 1226, 1242, 1262, 1269, 1285, 1309, 1340, 1351, 1377, 1401, 1407, 1412, 1471, 1474, 1486, 1498, 1499, 1504, 1506, 1510, 1513, 1522, 3015, 3047, 3052, 3054, 3068, 3078, 3082, 3101, 3106, 3118, 3120, 3127, 3134, 3151, 3152, 3173, 3793
Zero-point energy: 6.884 eV
Entropy at 298.15 K (vibrations below 60 cm^-1 counted as 60): 482.0 J/(mol K)
Rotational constants (GHz): 1.503, 0.365, 0.347

### COC1(C)CCCC1, C7H14O

Harmonic vibrations (cm^-1): 58, 84, 154, 208, 259, 263, 329, 380, 405, 476, 598, 658, 718, 802, 818, 892, 908, 922, 956, 1001, 1049, 1055, 1064, 1134, 1158, 1184, 1195, 1220, 1249, 1264, 1273, 1281, 1324, 1335, 1345, 1377, 1410, 1471, 1480, 1491, 1495, 1497, 1505, 1514, 1520, 1524, 3009, 3038, 3044, 3052, 3064, 3068, 3075, 3096, 3104, 3113, 3116, 3121, 3128, 3130
Zero-point energy: 5.484 eV
Entropy at 298.15 K (vibrations below 60 cm^-1 counted as 60): 382.1 J/(mol K)
Rotational constants (GHz): 2.951, 1.772, 1.569

### CO[C@]1(C)CCCSC1, C7H14OS

Harmonic vibrations (cm^-1): 108, 131, 151, 205, 235, 274, 288, 323, 348, 360, 407, 455, 516, 557, 683, 731, 783, 829, 844, 877, 936, 956, 971, 1028, 1078, 1099, 1120, 1139, 1150, 1182, 1204, 1226, 1255, 1294, 1302, 1321, 1330, 1388, 1396, 1405, 1460, 1469, 1474, 1482, 1489, 1495, 1506, 1509, 1521, 3012, 3026, 3030, 3038, 3040, 3044, 3075, 3081, 3099, 3101, 3109, 3119, 3127, 3135
Zero-point energy: 5.538 eV
Entropy at 298.15 K (vibrations below 60 cm^-1 counted as 60): 397.3 J/(mol K)
Rotational constants (GHz): 1.925, 1.222, 1.026

### CO[C@]1(C)CCS[C@H](OC(F)(F)F)C1, C8H13F3O2S

Harmonic vibrations (cm^-1): 16, 40, 58, 65, 107, 173, 193, 210, 244, 269, 278, 288, 312, 366, 406, 424, 451, 468, 488, 498, 560, 628, 641, 665, 700, 739, 770, 860, 885, 910, 938, 977, 995, 1035, 1061, 1096, 1106, 1122, 1150, 1172, 1182, 1190, 1216, 1223, 1267, 1291, 1296, 1306, 1325, 1334, 1354, 1384, 1412, 1422, 1474, 1479, 1481, 1490, 1502, 1509, 1520, 1522, 3019, 3043, 3044, 3047, 3060, 3078, 3082, 3100, 3107, 3115, 3123, 3128, 3140
Zero-point energy: 5.804 eV
Entropy at 298.15 K (vibrations below 60 cm^-1 counted as 60): 501.6 J/(mol K)
Rotational constants (GHz): 0.935, 0.389, 0.314

### CO[C@]1(C)CCS[C@@H](OC(F)(F)F)C1, C8H13F3O2S

Harmonic vibrations (cm^-1): 24, 53, 60, 69, 109, 176, 202, 222, 236, 271, 280, 293, 304, 340, 417, 440, 447, 460, 486, 518, 573, 629, 645, 661, 700, 733, 770, 851, 880, 910, 941, 959, 996, 1041, 1065, 1098, 1114, 1144, 1154, 1159, 1185, 1186, 1207, 1242, 1266, 1277, 1296, 1309, 1328, 1338, 1352, 1393, 1409, 1414, 1467, 1470, 1477, 1488, 1497, 1510, 1516, 1523, 3017, 3039, 3042, 3051, 3072, 3082, 3090, 3094, 3106, 3123, 3126, 3128, 3139
Zero-point energy: 5.808 eV
Entropy at 298.15 K (vibrations below 60 cm^-1 counted as 60): 499.5 J/(mol K)
Rotational constants (GHz): 0.942, 0.419, 0.345